Computed enthalpies of isomers of C7H7NO3 (isolated molecules, 298.15 K, machine-learned potential, ±0.009 eV)

isomer: enthalpy above the lowest of these (eV)
CC#CCC(=O)O/N=C\C=O: 0.130
CC#CCC(=O)O/N=C/C=O: 0.000